## Geometry and vibrations, calculated (gas phase, Å, at the energy minimum)

### C[C@@H]([C@@H]1C[C@@H](F)CNCS1)[C@]12CCS[C@@H]1N[C@@H](O)C2, C13H23FN2OS2

Harmonic vibrations (cm^-1): 38, 52, 80, 85, 123, 128, 149, 156, 192, 212, 222, 245, 266, 285, 293, 306, 316, 326, 349, 376, 392, 411, 428, 456, 464, 476, 508, 525, 554, 598, 616, 647, 657, 675, 712, 738, 751, 808, 832, 855, 875, 909, 912, 932, 934, 961, 964, 983, 999, 1017, 1033, 1048, 1063, 1077, 1080, 1101, 1109, 1121, 1147, 1150, 1163, 1169, 1180, 1189, 1203, 1214, 1247, 1253, 1282, 1286, 1295, 1299, 1305, 1308, 1319, 1328, 1339, 1342, 1348, 1356, 1371, 1375, 1400, 1406, 1418, 1420, 1424, 1463, 1471, 1490, 1494, 1495, 1497, 1503, 1505, 1512, 1519, 2955, 3008, 3026, 3029, 3034, 3045, 3046, 3050, 3055, 3059, 3068, 3072, 3101, 3105, 3121, 3123, 3133, 3134, 3142, 3174, 3536, 3542, 3849
Zero-point energy: 227.7 kcal/mol
Entropy at 298.15 K (vibrations below 60 cm^-1 counted as 60): 571.5 J/(mol K)
Rotational constants (GHz): 0.509, 0.209, 0.182

42
C13H23FN2OS2
C -1.9948 1.0882 -0.2352
C -0.4930 0.8438 -0.3980
C 0.0998 0.4782 0.9896
C 1.6147 0.3176 1.0327
C 2.1741 -0.0906 2.3880
F 3.5385 0.2243 2.3624
C 1.5729 0.5787 3.6263
N 0.4732 -0.1376 4.2527
C -0.7633 -0.1871 3.5265
S -0.7493 -0.9096 1.8397
C -0.0184 -0.0645 -1.5775
C 1.2707 0.5113 -2.1776
C 0.8630 1.7625 -3.0013
S -0.9258 1.6453 -3.4356
C -0.9029 -0.0623 -2.8275
N -2.0972 -0.7732 -2.4378
C -1.6045 -1.8927 -1.6034
O -1.6486 -3.1367 -2.2816
C -0.1328 -1.5651 -1.2897
H -2.1409 1.7784 0.5996
H -2.5458 0.1808 -0.0117
H -2.4156 1.5349 -1.1291
H -0.0607 1.8288 -0.6063
H -0.1599 1.3353 1.6164
H 1.9511 -0.4168 0.3016
H 2.0738 1.2754 0.7700
H 2.1114 -1.1721 2.5152
H 1.2475 1.5967 3.4019
H 2.3795 0.6532 4.3549
H 0.7697 -1.0714 4.5036
H -1.4780 -0.7885 4.0845
H -1.1651 0.8222 3.4287
H 1.7220 -0.2312 -2.8371
H 2.0168 0.7956 -1.4414
H 0.9973 2.6794 -2.4311
H 1.4541 1.8404 -3.9101
H -0.3498 -0.6224 -3.5929
H -2.5863 -1.1512 -3.2381
H -2.2111 -1.9595 -0.6984
H -2.5101 -3.5312 -2.1362
H 0.1497 -1.8848 -0.2906
H 0.4742 -2.1226 -2.0062

### C[C@@H]([C@@H]1C[C@@H](F)CNCS1)[C@]12CCS[C@H]1N[C@H](O)C2, C13H23FN2OS2

Harmonic vibrations (cm^-1): 35, 41, 51, 107, 116, 123, 149, 160, 182, 198, 206, 240, 244, 257, 269, 283, 317, 329, 356, 376, 382, 393, 408, 461, 486, 497, 517, 535, 560, 586, 613, 656, 676, 713, 731, 734, 750, 792, 829, 859, 870, 889, 914, 928, 939, 945, 963, 993, 1006, 1023, 1032, 1044, 1052, 1071, 1082, 1099, 1121, 1126, 1137, 1155, 1172, 1175, 1184, 1198, 1202, 1210, 1233, 1252, 1270, 1281, 1292, 1299, 1305, 1312, 1315, 1333, 1339, 1344, 1357, 1364, 1374, 1382, 1392, 1406, 1420, 1422, 1428, 1457, 1462, 1484, 1491, 1493, 1495, 1507, 1512, 1515, 1518, 3013, 3023, 3039, 3042, 3042, 3044, 3048, 3055, 3056, 3062, 3065, 3070, 3101, 3105, 3112, 3119, 3119, 3123, 3125, 3146, 3536, 3566, 3799
Zero-point energy: 227.6 kcal/mol
Entropy at 298.15 K (vibrations below 60 cm^-1 counted as 60): 576.2 J/(mol K)
Rotational constants (GHz): 0.543, 0.198, 0.182

42
C13H23FN2OS2
C -1.6422 -1.8768 -0.1469
C -1.0155 -0.5086 -0.4044
C -0.7823 0.2886 0.9007
C 0.0520 -0.4076 1.9763
C -0.0738 0.1781 3.3716
F 0.9639 -0.3858 4.1249
C 0.0520 1.6997 3.4826
N -1.2046 2.4300 3.4788
C -1.9289 2.4323 2.2414
S -2.4242 0.8196 1.5175
C 0.1970 -0.6091 -1.3567
C 1.3571 -1.4953 -0.8227
C 2.6915 -0.7558 -0.9303
S 2.3020 0.9984 -0.7123
C 0.7879 0.7935 -1.6899
N 0.9910 0.8064 -3.1356
C 0.7940 -0.5199 -3.6890
O 0.4002 -0.4571 -5.0352
C -0.2463 -1.0991 -2.7435
H -2.0158 -2.3076 -1.0746
H -0.9281 -2.5800 0.2811
H -2.4830 -1.7933 0.5423
H -1.7527 0.0849 -0.9533
H -0.2827 1.2231 0.6389
H -0.1974 -1.4675 2.0385
H 1.1057 -0.3236 1.7039
H -1.0042 -0.1375 3.8450
H 0.6879 2.0911 2.6850
H 0.5560 1.9016 4.4271
H -1.7962 2.1061 4.2324
H -2.8620 2.9758 2.3739
H -1.3365 2.9445 1.4820
H 1.4061 -2.4330 -1.3782
H 1.1812 -1.7567 0.2159
H 3.3998 -1.0577 -0.1617
H 3.1604 -0.9024 -1.9026
H 0.1178 1.6036 -1.3997
H 1.8631 1.2382 -3.4044
H 1.7015 -1.1326 -3.7023
H -0.2595 0.2415 -5.0882
H -0.3171 -2.1813 -2.8199
H -1.2152 -0.6684 -3.0086

### C[C@@H]([C@@H]1C[C@H](F)CNCS1)[C@@]12CCS[C@H]1N[C@@H](O)C2, C13H23FN2OS2

Harmonic vibrations (cm^-1): 40, 62, 82, 89, 130, 138, 146, 150, 163, 171, 188, 201, 260, 268, 274, 309, 341, 356, 385, 390, 408, 436, 460, 477, 522, 531, 541, 565, 590, 605, 621, 642, 662, 696, 702, 705, 772, 818, 820, 828, 865, 890, 905, 912, 944, 949, 968, 974, 984, 997, 1046, 1049, 1053, 1086, 1089, 1100, 1120, 1134, 1144, 1152, 1166, 1172, 1185, 1202, 1212, 1225, 1241, 1244, 1270, 1280, 1288, 1300, 1313, 1318, 1322, 1334, 1341, 1349, 1363, 1367, 1382, 1392, 1405, 1411, 1420, 1428, 1429, 1466, 1481, 1486, 1490, 1494, 1494, 1499, 1506, 1508, 1527, 2914, 3003, 3017, 3032, 3034, 3047, 3048, 3054, 3064, 3067, 3073, 3086, 3088, 3114, 3115, 3122, 3125, 3131, 3142, 3145, 3525, 3560, 3677
Zero-point energy: 227.9 kcal/mol
Entropy at 298.15 K (vibrations below 60 cm^-1 counted as 60): 570.5 J/(mol K)
Rotational constants (GHz): 0.456, 0.254, 0.224

42
C13H23FN2OS2
C -2.5077 -0.1906 0.1136
C -1.0231 -0.5712 0.2242
C -0.2729 0.0949 -0.9625
C 1.1490 -0.3950 -1.2627
C 1.3972 -0.6902 -2.7309
F 2.7873 -0.7958 -2.8798
C 0.9042 0.3280 -3.7482
N 0.9981 1.7348 -3.4056
C -0.1233 2.2940 -2.7161
S -0.3678 1.9192 -0.9357
C -0.5745 -0.4351 1.7148
C -1.3445 -1.4870 2.5277
C -0.7153 -2.8610 2.1824
S 1.0211 -2.5979 1.6001
C 0.8500 -0.8601 2.0759
N 1.6721 0.2222 1.5974
C 1.0200 1.3727 2.2572
O 1.3811 2.5837 1.6778
C -0.5031 1.0175 2.2221
H -2.7032 0.7950 0.5334
H -2.8131 -0.1605 -0.9320
H -3.1518 -0.9074 0.6166
H -0.9377 -1.6351 -0.0161
H -0.9061 -0.1812 -1.8122
H 1.8745 0.3434 -0.9343
H 1.3569 -1.3036 -0.7012
H 0.9928 -1.6676 -3.0087
H 1.4713 0.1430 -4.6622
H -0.1412 0.1193 -3.9823
H 1.8815 1.9723 -2.9776
H -1.0297 1.9906 -3.2392
H -0.0699 3.3815 -2.7315
H -2.4142 -1.5099 2.3408
H -1.2061 -1.2783 3.5885
H -0.7064 -3.5210 3.0457
H -1.2545 -3.3583 1.3788
H 0.8800 -0.8869 3.1764
H 2.6353 0.1476 1.9004
H 1.3443 1.4538 3.2990
H 1.1011 2.5485 0.7521
H -1.0312 1.7262 1.5885
H -0.9205 1.1052 3.2253

### C[C@@H]([C@@H]1C[C@@H]([N+](=O)[O-])CNCS1)[C@]1(S(N)(=O)=O)CCCCCCO1, C14H27N3O5S2

Harmonic vibrations (cm^-1): 21, 32, 46, 53, 60, 101, 113, 124, 128, 147, 162, 165, 177, 192, 206, 224, 231, 240, 254, 272, 274, 294, 299, 310, 312, 323, 340, 365, 373, 393, 417, 424, 458, 477, 498, 514, 523, 538, 555, 572, 585, 637, 657, 679, 721, 738, 742, 754, 772, 797, 810, 834, 861, 873, 876, 896, 912, 934, 958, 963, 990, 1000, 1006, 1018, 1029, 1054, 1057, 1078, 1087, 1094, 1103, 1123, 1137, 1145, 1147, 1168, 1180, 1187, 1198, 1210, 1225, 1235, 1256, 1288, 1289, 1294, 1303, 1311, 1320, 1324, 1332, 1349, 1358, 1364, 1376, 1379, 1384, 1392, 1398, 1400, 1404, 1414, 1417, 1422, 1426, 1434, 1461, 1476, 1485, 1488, 1496, 1502, 1507, 1507, 1514, 1520, 1521, 1547, 1589, 1599, 3017, 3025, 3031, 3039, 3041, 3048, 3049, 3050, 3052, 3053, 3056, 3057, 3061, 3072, 3092, 3097, 3101, 3110, 3121, 3123, 3145, 3158, 3160, 3196, 3532, 3541, 3645
Zero-point energy: 271.9 kcal/mol
Entropy at 298.15 K (vibrations below 60 cm^-1 counted as 60): 682.0 J/(mol K)
Rotational constants (GHz): 0.292, 0.174, 0.168

51
C14H27N3O5S2
C -0.2158 1.2786 -2.9676
C 0.0508 0.1655 -1.9530
C 1.4253 0.3853 -1.2793
C 2.0253 -0.8985 -0.6590
C 2.3000 -0.8603 0.8406
N 2.3556 -2.2846 1.3054
O 1.5149 -2.6615 2.1100
O 3.2494 -2.9836 0.8491
C 3.6419 -0.2101 1.2346
N 3.6331 1.2319 1.3576
C 3.1947 1.9730 0.2076
S 1.4189 1.8648 -0.2192
C -1.1487 -0.1198 -0.9872
S -2.1987 -1.3533 -1.8983
N -1.2207 -2.6786 -1.9221
O -2.3420 -0.9275 -3.2575
O -3.3619 -1.6507 -1.1168
C -2.0106 1.1323 -0.7409
C -3.1163 1.1165 0.3278
C -2.6857 1.6070 1.7157
C -1.3683 1.0717 2.2672
C -1.2830 -0.4338 2.4744
C -1.4374 -1.2545 1.2058
O -0.6059 -0.7402 0.1444
H -1.1335 1.0993 -3.5193
H 0.6055 1.2991 -3.6841
H -0.2632 2.2575 -2.4957
H 0.2041 -0.7539 -2.5227
H 2.0742 0.6632 -2.1123
H 1.3441 -1.7227 -0.8628
H 2.9661 -1.1289 -1.1609
H 1.4704 -0.4194 1.3826
H 3.9587 -0.6144 2.1962
H 4.3956 -0.5000 0.5009
H 3.1079 1.5167 2.1730
H 3.7731 1.6686 -0.6665
H 3.3716 3.0321 0.3816
H -1.1651 -3.0546 -2.8581
H -1.5037 -3.3693 -1.2420
H -2.4608 1.3791 -1.7030
H -1.3166 1.9464 -0.5173
H -3.8971 1.7942 -0.0213
H -3.5932 0.1437 0.3773
H -3.4926 1.3919 2.4212
H -2.6000 2.6961 1.6758
H -0.5506 1.3772 1.6138
H -1.1839 1.5573 3.2281
H -0.3225 -0.6768 2.9327
H -2.0553 -0.7684 3.1733
H -2.4687 -1.3143 0.8863
H -1.0797 -2.2694 1.3841

### C[C@@H]([C@H]1C[C@@H]([N+](=O)[O-])CNCS1)[C@@]1(S(N)(=O)=O)CCCCCCO1, C14H27N3O5S2

Harmonic vibrations (cm^-1): 32, 37, 47, 69, 73, 94, 106, 122, 136, 144, 152, 171, 191, 200, 214, 227, 239, 249, 263, 267, 281, 295, 310, 321, 337, 348, 365, 374, 378, 405, 420, 445, 457, 462, 478, 501, 514, 545, 572, 606, 624, 657, 659, 697, 710, 723, 748, 768, 776, 780, 848, 852, 854, 861, 889, 906, 906, 916, 928, 959, 972, 991, 1009, 1018, 1033, 1050, 1060, 1075, 1083, 1100, 1111, 1130, 1135, 1138, 1147, 1162, 1190, 1199, 1213, 1216, 1234, 1240, 1245, 1270, 1285, 1287, 1304, 1321, 1325, 1328, 1333, 1337, 1351, 1371, 1372, 1382, 1386, 1392, 1397, 1399, 1406, 1409, 1411, 1422, 1428, 1430, 1468, 1478, 1486, 1490, 1492, 1494, 1501, 1502, 1504, 1508, 1530, 1536, 1609, 1610, 3013, 3022, 3025, 3031, 3036, 3040, 3042, 3044, 3049, 3050, 3066, 3070, 3075, 3079, 3079, 3087, 3089, 3106, 3109, 3112, 3124, 3128, 3148, 3162, 3471, 3571, 3598
Zero-point energy: 272.0 kcal/mol
Entropy at 298.15 K (vibrations below 60 cm^-1 counted as 60): 676.2 J/(mol K)
Rotational constants (GHz): 0.367, 0.143, 0.129

51
C14H27N3O5S2
C -1.2333 -1.9894 -0.4111
C -0.2465 -0.8183 -0.3630
C -0.9577 0.4426 -0.9309
C -2.3302 0.7902 -0.3195
C -3.4066 1.0129 -1.3765
N -4.6091 1.5437 -0.6462
O -4.5495 2.7056 -0.2637
O -5.5549 0.7942 -0.4743
C -3.0583 1.9919 -2.5054
N -2.1890 3.1020 -2.1938
C -0.7808 2.8661 -2.3044
S 0.1156 1.9214 -1.0088
C 0.5766 -0.7411 0.9513
S -0.3906 -0.1672 2.4303
N -0.4147 1.4658 2.3545
O -1.7273 -0.6553 2.3080
O 0.3747 -0.4765 3.6001
C 1.1428 -2.1114 1.3373
C 1.9677 -2.8217 0.2616
C 3.1738 -2.0725 -0.3094
C 4.1412 -1.5029 0.7387
C 3.9739 -0.0097 1.0069
C 2.6538 0.3978 1.6251
O 1.5790 0.2088 0.6935
H -1.9598 -1.9465 0.3946
H -1.7675 -1.9720 -1.3622
H -0.7207 -2.9453 -0.3485
H 0.5433 -1.0195 -1.0920
H -1.1175 0.1649 -1.9773
H -2.6720 0.0104 0.3551
H -2.2595 1.7045 0.2680
H -3.7446 0.0673 -1.7961
H -3.9962 2.3729 -2.9134
H -2.5856 1.4194 -3.3045
H -2.4645 3.5844 -1.3510
H -0.5970 2.3641 -3.2543
H -0.2479 3.8161 -2.3198
H 0.4512 1.8397 2.7192
H -0.5968 1.8384 1.4273
H 1.7462 -1.9829 2.2336
H 0.3147 -2.7538 1.6417
H 1.3286 -3.1297 -0.5673
H 2.3281 -3.7463 0.7194
H 3.7098 -2.7808 -0.9433
H 2.8429 -1.2647 -0.9636
H 4.0480 -2.0597 1.6760
H 5.1653 -1.6602 0.3982
H 4.7641 0.3288 1.6821
H 4.0981 0.5405 0.0712
H 2.4658 -0.1337 2.5562
H 2.6727 1.4667 1.8504

### C[C@@H](C1CC1)[C@@]12CCC[C@@H]1[C@@H](CCO)CC2, C15H26O

Harmonic vibrations (cm^-1): 46, 61, 70, 114, 127, 157, 178, 183, 205, 216, 249, 252, 267, 304, 313, 340, 359, 389, 409, 438, 486, 498, 544, 568, 592, 667, 763, 780, 798, 824, 839, 846, 878, 885, 912, 928, 935, 941, 953, 962, 978, 983, 1001, 1009, 1029, 1048, 1056, 1065, 1076, 1082, 1087, 1100, 1110, 1132, 1146, 1149, 1168, 1172, 1198, 1204, 1208, 1228, 1233, 1237, 1254, 1260, 1283, 1289, 1298, 1308, 1312, 1328, 1335, 1337, 1350, 1352, 1356, 1370, 1387, 1408, 1411, 1427, 1454, 1471, 1476, 1488, 1490, 1497, 1504, 1505, 1507, 1514, 1518, 1529, 2979, 3004, 3017, 3017, 3025, 3027, 3029, 3038, 3038, 3039, 3044, 3068, 3074, 3080, 3084, 3090, 3096, 3101, 3107, 3122, 3135, 3140, 3150, 3220, 3233, 3859
Zero-point energy: 242.8 kcal/mol
Entropy at 298.15 K (vibrations below 60 cm^-1 counted as 60): 525.5 J/(mol K)
Rotational constants (GHz): 0.751, 0.404, 0.323

42
C15H26O
C 0.4073 -1.9654 2.6529
C 0.1948 -0.7027 1.8162
C 1.4211 0.1739 1.9438
C 1.6453 0.9299 3.2223
C 1.3313 1.6736 1.9519
C -0.2066 -1.0335 0.3624
C -1.4337 -1.9698 0.3377
C -2.2199 -1.5526 -0.8996
C -2.1288 -0.0302 -0.8394
C -0.6648 0.2274 -0.4529
C 0.2699 0.3340 -1.6732
C 0.5774 1.7629 -2.0999
C -0.6356 2.5658 -2.5159
O -1.2275 1.9255 -3.6422
C 1.5192 -0.4477 -1.2740
C 0.9650 -1.6140 -0.4629
H -0.4728 -2.6059 2.6580
H 0.6396 -1.6985 3.6834
H 1.2448 -2.5494 2.2685
H -0.6468 -0.1471 2.2518
H 2.3191 -0.2364 1.4981
H 2.6476 0.9922 3.6179
H 0.8644 0.8772 3.9682
H 0.3504 2.1193 1.8757
H 2.1228 2.2391 1.4822
H -1.1506 -3.0229 0.3441
H -2.0521 -1.7890 1.2223
H -1.7296 -1.9201 -1.8045
H -3.2430 -1.9268 -0.9047
H -2.7991 0.3380 -0.0581
H -2.3989 0.4564 -1.7763
H -0.5690 1.1301 0.1519
H -0.2044 -0.1823 -2.5137
H 1.2854 1.7518 -2.9325
H 1.0625 2.2840 -1.2684
H -0.3331 3.5845 -2.7730
H -1.3519 2.6230 -1.6901
H -1.9570 2.4651 -3.9487
H 2.1064 -0.7675 -2.1358
H 2.1581 0.1844 -0.6530
H 0.5772 -2.3716 -1.1490
H 1.7155 -2.1046 0.1585